Bond strengths, calculated (isolated molecules, 298.15 K, ±1.9 kJ/mol)

**CSSCc1cccs1**

| bond | radicals formed | bond dissociation enthalpy (kJ/mol) |
| --- | --- | --- |
| C-S | CS[S] + [CH2]c1cccs1 | 191.4 |
| C-S | methyl radical ([CH3]) + [S]SCc1cccs1 | 252.9 |
| S-S | C[S] + [S]Cc1cccs1 | 283.8 |
| C-H | CSS[CH]c1cccs1 + hydrogen atom ([H]) | 356.9 |
| C-H | [CH2]SSCc1cccs1 + hydrogen atom ([H]) | 402.7 |
| C-C | [CH2]SSC + [c]1cccs1 | 434.4 |
| C-H | CSSCc1c[c]cs1 + hydrogen atom ([H]) | 483.3 |
| C-H | CSSCc1[c]ccs1 + hydrogen atom ([H]) | 485.1 |
| C-H | CSSCc1cc[c]s1 + hydrogen atom ([H]) | 492.0 |

**ClCCSSCBr**

| bond | radicals formed | bond dissociation enthalpy (kJ/mol) |
| --- | --- | --- |
| C-S | [S]SCCCl + [CH2]Br | 243.4 |
| C-S | [CH2]CCl + [S]SCBr | 254.1 |
| C-Br | [CH2]SSCCCl + bromine atom ([Br]) | 266.2 |
| S-S | [S]CCCl + [S]CBr | 279.5 |
| C-Cl | chlorine atom ([Cl]) + [CH2]CSSCBr | 349.4 |
| C-C | [CH2]Cl + [CH2]SSCBr | 350.8 |
| C-H | ClC[CH]SSCBr + hydrogen atom ([H]) | 393.2 |
| C-H | ClCCSS[CH]Br + hydrogen atom ([H]) | 394.4 |
| C-H | Cl[CH]CSSCBr + hydrogen atom ([H]) | 408.8 |